Computed bond dissociation enthalpy by substituent (isolated molecules, 298.15 K, ±2 kJ/mol)

substituent	molecule	product	bond dissociation enthalpy (kJ/mol)
2-furyl	O=C(O)C(CBr)c1ccco1	[O]C(=O)C(CBr)c1ccco1 + [H]	461.4
2-oxopropyl	CC(=O)CC(CBr)C(=O)O	CC(=O)CC(CBr)C([O])=O + [H]	461.3
H	O=C(O)CCBr	[O]C(=O)CCBr + [H]	463.8
trimethylsilyl	C[Si](C)(C)C(CBr)C(=O)O	C[Si](C)(C)C(CBr)C([O])=O + [H]	458.9
isopropyl	CC(C)C(CBr)C(=O)O	CC(C)C(CBr)C([O])=O + [H]	460.8
4-methoxyphenyl	COc1ccc(C(CBr)C(=O)O)cc1	COc1ccc(C(CBr)C([O])=O)cc1 + [H]	463.0
propynyl	CC#CC(CBr)C(=O)O	CC#CC(CBr)C([O])=O + [H]	462.8